Enthalpies of isomers (calculated, gas phase, 298.15 K)

C4H2BrFS (±0.3 kcal/mol):

| isomer | relative enthalpy (kcal/mol) |
| --- | --- |
| Fc1cscc1Br | 0.0 |
| Fc1ccsc1Br | 1.9 |
| Fc1ccc(Br)s1 | 4.8 |

C9H11BN2O5 (±0.7 kcal/mol):

| isomer | relative enthalpy (kcal/mol) |
| --- | --- |
| O=C(Cc1ccc([N+](=O)[O-])cc1)NCB(O)O | 0.0 |
| O=CN(CB(O)O)Cc1ccc([N+](=O)[O-])cc1 | 9.3 |
| N=C(Cc1ccc([N+](=O)[O-])cc1)OCB(O)O | 18.2 |

C7H15NO3 (±0.2 kcal/mol):

| isomer | relative enthalpy (kcal/mol) |
| --- | --- |
| CO/C(CCO)=N/CCCO | 0.0 |
| CO/C(CCO)=N\CCCO | 3.0 |

C12H14BrN5O4S2 (±1 kcal/mol):

| isomer | relative enthalpy (kcal/mol) |
| --- | --- |
| C=CCc1c(S(N)(=O)=O)cc([C@H](CCO)Oc2nnsn2)nc1Br | 0.0 |
| CCSCN(c1cnncc1[N+](=O)[O-])[C@H](O)c1c(Br)nsc1OC | 72.4 |

C9H8N2O3 (±0.2 kcal/mol):

| isomer | relative enthalpy (kcal/mol) |
| --- | --- |
| C=C/C=C/c1ccc(O)c([N+](=O)[O-])n1 | 0.0 |
| C=C/C=C\c1ccc(O)c([N+](=O)[O-])n1 | 1.9 |

C7H8O5 (±0.5 kcal/mol):

| isomer | relative enthalpy (kcal/mol) |
| --- | --- |
| CC(=O)O[C@H]1C[C@@H](C=O)OC1=O | 0.0 |
| COC(=O)[C@H]1C[C@@H](C=O)C(=O)O1 | 2.0 |